Geometry, calculated (isolated molecules, Å, at the energy minimum):

**O=C(O)[C@@H]1C[C@H](Br)CO1, C5H7BrO3**

Rotational constants (GHz): 1.653, 0.940, 0.781

16
O=C(O)[C@@H]1C[C@H](Br)CO1
O 2.43 1.47 0.33
C 1.35 1.42 -0.19
O 1.11 1.91 -1.41
C 0.14 0.84 0.53
C 0.37 -0.59 1.03
C -0.33 -1.43 -0.03
Br 0.84 -1.72 -1.56
C -1.49 -0.54 -0.41
O -0.98 0.79 -0.36
H 0.19 1.68 -1.62
H -0.09 1.52 1.35
H -0.14 -0.73 1.98
H 1.42 -0.81 1.15
H -0.63 -2.42 0.31
H -1.88 -0.73 -1.41
H -2.29 -0.66 0.32

**OB(O)[C@@H]1COOO1, C2H5BO5**

Rotational constants (GHz): 4.232, 1.426, 1.252

13
OB(O)[C@@H]1COOO1
O -1.18 1.50 -1.03
B 0.06 0.99 -0.81
O 1.04 1.11 -1.74
C 0.39 0.16 0.50
C 0.30 -1.38 0.30
O -0.82 -1.76 1.09
O -0.74 -0.82 2.17
O -0.65 0.42 1.45
H -1.76 1.33 -0.29
H 0.74 1.59 -2.52
H 1.35 0.41 0.94
H 0.06 -1.68 -0.72
H 1.21 -1.86 0.64